Reaction thermochemistry (calculated, isolated molecules, 298.15 K, ±4 kJ/mol)

reaction                                                                                                  type                                             heat of reaction (kJ/mol)  ΔG (kJ/mol)  log10 K
Clc1ccc(-c2cc(Cl)on2)cc1 + nitric acid, O[N+](=O)[O-] -> O=[N+]([O-])c1c(-c2ccc(Cl)cc2)noc1Cl + water, O  nitration of the aromatic ring with nitric acid  -80                        -73          12.7
Clc1ccc(-c2cc(Cl)on2)cc1 + chlorine, ClCl -> Clc1ccc(-c2cc(Cl)on2)c(Cl)c1 + hydrogen chloride, Cl         chlorination of the aromatic ring                -111                       -108         19.0
Clc1ccc(-c2cc(Cl)on2)cc1 + chlorine, ClCl -> Clc1ccc(-c2noc(Cl)c2Cl)cc1 + hydrogen chloride, Cl           chlorination of the aromatic ring                -98                        -96          16.8
Clc1ccc(-c2cc(Cl)on2)cc1 + nitric acid, O[N+](=O)[O-] -> O=[N+]([O-])c1cc(-c2cc(Cl)on2)ccc1Cl + water, O  nitration of the aromatic ring with nitric acid  -95                        -88          15.5